## Bonds broken and formed (computed, gas phase, 298.15 K, bond dissociation enthalpies in kJ/mol, ±2 kJ/mol)

c1ccc(Oc2cnc[nH]2)cc1 + N (ammonia) → NOc1ccccc1 + c1c[nH]cn1 (imidazole); broken O-C in c1ccc(Oc2cnc[nH]2)cc1 356, N-H in N (ammonia) 449; formed O-N in NOc1ccccc1 149, C-H in c1c[nH]cn1 (imidazole) 504; ΔH 805 - 653 = 152 kJ/mol

N=CC(=O)O + O (water) → OO (hydrogen peroxide) + N=CC=O; broken O-C in N=CC(=O)O 464, O-H in O (water) 496; formed O-O in OO (hydrogen peroxide) 210, C-H in N=CC=O 385; ΔH 960 - 595 = 365 kJ/mol

O=C1CCCC1CO + Cl (hydrogen chloride) → O=C1CC(Cl)CC1CO + [H][H] (hydrogen); broken C-H in O=C1CCCC1CO 412, Cl-H in Cl (hydrogen chloride) 431; formed C-Cl in O=C1CC(Cl)CC1CO 350, H-H in [H][H] (hydrogen) 435; ΔH 843 - 785 = 58 kJ/mol